## Electron affinities of radicals (calculated, gas phase, 298.15 K, machine-learned potential, ±0.5 kcal/mol)

radical: anion, electron affinity (kcal/mol)
N#Cc1nc(N[NH])cs1: N#Cc1nc(N[NH-])cs1, 25.3
N#Cc1nc([N]N)cs1: N#Cc1nc([N-]N)cs1, 42.1
N#Cc1n[nH]cc1[NH]: N#Cc1n[nH]cc1[NH-], 43.9
N#CC1=N[N]C=C1N: N#Cc1n[n-]cc1N, 70.3
N#Cc1ncc([NH])nn1: N#Cc1ncc([NH-])nn1, 80.4